Distorted molecules: computed positions (Å) and forces (kJ/mol/Å, ±0.9); atoms in the order of the SMILES, hydrogens last

O=C[C@@H](/C=C\c1ccc([N+](=O)[O-])cc1)C1CCC1:

Energy above the relaxed shape: 111.1 kJ/mol

Positions:
O1 -0.595 -0.861 -3.024
C2 -0.438 -1.729 -2.199
C3 0.117 -1.499 -0.813
C4 -0.963 -1.770 0.196
C5 -1.671 -0.865 0.885
C6 -1.588 0.601 0.797
C7 -1.397 1.283 -0.411
C8 -1.322 2.669 -0.437
C9 -1.448 3.367 0.753
N10 -1.341 4.896 0.602
O11 -1.525 5.424 1.788
O12 -1.147 5.370 -0.344
C13 -1.663 2.728 1.965
C14 -1.739 1.344 1.974
C15 1.308 -2.431 -0.586
C16 2.549 -2.031 -1.424
C17 3.092 -1.270 -0.192
C18 2.106 -2.069 0.691
H19 -0.709 -2.778 -2.429
H20 0.444 -0.460 -0.759
H21 -1.156 -2.818 0.402
H22 -2.360 -1.241 1.633
H23 -1.327 0.739 -1.343
H24 -1.176 3.207 -1.360
H25 -1.768 3.310 2.867
H26 -1.909 0.827 2.908
H27 0.981 -3.469 -0.671
H28 3.163 -2.896 -1.665
H29 2.370 -1.458 -2.333
H30 2.842 -0.212 -0.225
H31 4.151 -1.372 0.028
H32 1.566 -1.529 1.467
H33 2.576 -2.946 1.130

Forces:
O1 0.6 -2.7 1.4
C2 -1.3 2.0 -1.8
C3 0.6 -2.6 1.2
C4 1.7 0.3 -2.6
C5 -2.3 1.4 1.3
C6 1.5 -0.8 -6.1
C7 -1.2 -12.0 -7.2
C8 -1.8 -7.8 24.8
C9 21.6 56.0 -115.3
N10 -312.3 -691.0 1553.7
O11 49.5 -6.7 -277.9
O12 239.7 622.0 -1164.4
C13 1.0 39.2 9.7
C14 1.0 4.4 -10.6
C15 1.8 2.0 0.2
C16 0.4 0.0 1.2
C17 0.2 -2.6 1.6
C18 -0.2 0.7 -2.7
H19 0.3 1.6 0.6
H20 -0.1 0.0 0.2
H21 -0.1 -0.8 0.3
H22 0.5 0.3 -0.8
H23 -0.3 -2.2 0.7
H24 0.6 -1.6 -6.2
H25 0.3 -0.9 -2.2
H26 0.1 1.1 1.8
H27 -0.8 -0.2 -0.3
H28 0.3 -0.5 0.0
H29 -0.3 -0.1 -0.7
H30 -0.5 1.3 -0.1
H31 -0.8 0.4 -0.5
H32 0.0 0.3 0.7
H33 0.5 -0.8 0.3

CCC(=O)O/N=C\Br:

Energy above the relaxed shape: 80.7 kJ/mol

Positions:
C1 1.623 1.950 0.315
C2 0.689 0.817 0.727
C3 0.091 0.076 -0.572
O4 0.343 0.300 -1.682
O5 -0.693 -0.892 -0.086
N6 -1.306 -1.609 -1.075
C7 -2.085 -2.436 -0.640
Br8 -2.540 -2.869 1.040
H9 2.517 1.508 -0.277
H10 2.093 2.385 1.135
H11 1.147 2.646 -0.332
H12 -0.180 1.211 1.280
H13 1.110 0.019 1.324
H14 -2.738 -3.143 -1.326

Forces:
C1 159.1 -277.5 -164.1
C2 -132.6 -3.6 -167.5
C3 146.8 147.9 397.5
O4 32.1 46.2 -256.9
O5 -50.6 -46.7 87.0
N6 156.9 166.1 -205.1
C7 -381.2 -412.1 -187.2
Br8 -25.2 -19.0 238.9
H9 -146.7 60.7 66.7
H10 35.3 100.7 143.4
H11 -41.1 62.7 -29.6
H12 28.6 -21.1 -15.7
H13 36.9 8.0 17.4
H14 181.9 187.7 75.2

Clc1ccc(-c2ccc([C@@H]3CO3)o2)cc1:

Energy above the relaxed shape: 706.7 kJ/mol

Positions:
Cl1 0.804 -5.516 1.809
C2 0.489 -3.992 1.262
C3 -0.937 -3.790 0.848
C4 -1.169 -2.393 0.327
C5 -0.162 -1.329 0.105
C6 -0.486 -0.051 -0.387
C7 -1.661 0.495 -0.887
C8 -1.238 2.037 -1.256
C9 -0.033 2.070 -0.796
C10 0.898 3.203 -1.115
C11 0.750 4.230 -0.224
O12 0.550 4.350 -1.539
O13 0.556 0.862 -0.208
C14 1.024 -1.648 0.671
C15 1.485 -2.916 1.128
H16 -1.700 -4.387 0.884
H17 -2.205 -1.940 0.074
H18 -2.644 0.089 -0.735
H19 -1.761 2.542 -1.603
H20 1.927 2.876 -1.188
H21 -0.057 4.473 0.578
H22 1.419 4.876 0.168
H23 1.861 -0.958 0.508
H24 2.512 -3.231 1.303

Forces:
Cl1 100.4 -179.6 75.7
C2 -233.9 326.7 -187.7
C3 680.0 853.9 -110.5
C4 -80.2 -3.2 -28.5
C5 -256.2 -437.1 225.1
C6 -125.7 181.9 -4.7
C7 259.2 252.9 24.6
C8 1048.0 -1909.8 1060.3
C9 337.8 9.4 -86.6
C10 327.1 -837.6 317.4
C11 -260.3 382.8 637.9
O12 -331.1 466.2 -524.9
O13 -252.0 231.9 -249.8
C14 435.5 -57.0 -45.7
C15 -335.6 -204.5 -0.4
H16 -368.8 -357.2 51.3
H17 133.3 -168.8 39.0
H18 -9.0 -14.1 -56.9
H19 -1377.2 1423.7 -957.9
H20 22.4 -14.9 -83.4
H21 0.4 -148.0 -194.0
H22 344.4 129.0 50.1
H23 -38.1 5.0 35.0
H24 -20.3 68.5 14.7

C#CC[C@@H]1N[C@@H]1[Si](C)(C)C:

Energy above the relaxed shape: 230.0 kJ/mol

Positions:
C1 3.343 0.106 -0.980
C2 2.288 -0.089 -1.532
C3 0.993 -0.334 -2.165
C4 0.099 -1.129 -1.421
N5 -1.235 -1.278 -1.477
C6 -0.486 -1.230 -0.179
Si7 -0.637 0.315 0.871
C8 -2.324 0.231 1.669
C9 0.700 0.256 2.172
C10 -0.507 1.893 -0.116
H11 4.275 0.281 -0.505
H12 0.398 0.577 -2.156
H13 1.144 -0.605 -3.212
H14 0.608 -2.426 -1.641
H15 -1.679 -2.183 -1.583
H16 -0.543 -2.147 0.406
H17 -3.107 0.236 0.910
H18 -2.489 1.083 2.330
H19 -2.438 -0.679 2.262
H20 0.630 1.112 2.845
H21 1.686 0.270 1.706
H22 0.626 -0.650 2.776
H23 -0.795 2.734 0.517
H24 -1.178 1.879 -0.976
H25 0.510 2.075 -0.465

Forces:
C1 -10.8 -2.2 -7.1
C2 -12.8 -8.1 15.9
C3 71.1 337.4 -93.8
C4 503.3 -1025.3 -272.2
N5 -403.9 161.5 35.9
C6 -184.5 150.5 351.7
Si7 -60.3 -2.3 31.7
C8 0.4 10.1 10.7
C9 2.5 -1.7 -1.4
C10 3.6 -4.7 -7.0
H11 1.4 0.0 -0.6
H12 56.3 106.0 -63.2
H13 -30.2 -32.8 23.4
H14 -73.1 294.8 51.3
H15 70.6 15.3 -43.2
H16 65.6 -2.2 -33.7
H17 1.7 0.1 -1.3
H18 -4.9 -0.3 3.6
H19 1.0 2.0 -0.8
H20 -0.3 -1.1 -2.4
H21 2.9 0.2 1.1
H22 0.0 0.7 -0.7
H23 -0.2 -0.7 1.4
H24 0.8 1.4 1.7
H25 -0.3 1.7 -1.0

CO/C=C/C=C/C=C\CC#N:

Energy above the relaxed shape: 672.9 kJ/mol

Positions:
C1 -1.931 -3.228 2.072
O2 -3.144 -2.412 1.518
C3 -2.685 -1.323 0.760
C4 -1.311 -0.892 0.692
C5 -1.044 0.156 0.014
C6 0.110 0.757 -0.470
C7 0.311 1.992 -1.138
C8 1.474 2.408 -1.347
C9 2.789 2.074 -0.945
C10 3.802 1.485 -2.120
N11 4.335 1.341 -3.049
H12 -2.666 -4.095 2.501
H13 -1.309 -3.545 1.223
H14 -1.438 -2.842 2.960
H15 -3.425 -0.544 0.827
H16 -0.588 -1.570 1.098
H17 -1.995 0.727 -0.309
H18 0.894 -0.048 0.218
H19 -0.529 2.392 -1.330
H20 1.489 3.567 -2.048
H21 3.345 2.724 -0.491
H22 2.730 0.938 -0.222

Forces:
C1 -489.5 -224.2 18.1
O2 353.3 63.3 -30.3
C3 197.3 5.5 286.3
C4 -416.8 -723.5 333.9
C5 -51.7 914.3 -593.6
C6 85.2 -551.2 489.8
C7 89.7 -598.5 312.1
C8 362.8 801.0 -471.2
C9 78.0 -1021.6 -164.6
C10 -808.0 354.7 1082.2
N11 573.9 -190.8 -927.7
H12 235.3 142.3 -111.4
H13 -19.0 7.6 57.8
H14 5.0 77.0 -48.4
H15 -50.0 7.6 -104.4
H16 61.0 -8.7 -4.7
H17 107.9 -73.1 30.6
H18 -68.1 281.1 -261.7
H19 -532.6 333.9 -197.3
H20 2.4 -325.6 203.3
H21 264.5 375.4 267.0
H22 19.7 353.3 -165.8

C1=C[C@@H](c2ccncc2)C1:

Energy above the relaxed shape: 671.3 kJ/mol

Positions:
C1 -1.709 -1.695 -1.438
C2 -0.907 -0.856 -1.908
C3 0.094 -0.827 -0.905
C4 0.384 0.233 0.058
C5 1.621 0.882 0.445
C6 1.970 1.607 1.547
N7 0.839 2.401 1.841
C8 -0.378 2.080 1.488
C9 -0.688 0.927 0.776
C10 -0.515 -2.008 -0.292
H11 -2.440 -2.110 -1.846
H12 -0.963 0.140 -2.838
H13 1.329 -1.044 -1.346
H14 2.653 0.186 0.237
H15 2.725 2.106 1.880
H16 -1.348 2.574 1.893
H17 -1.746 0.839 0.070
H18 -0.009 -2.931 -0.454
H19 -1.026 -1.761 0.581

Forces:
C1 449.7 -165.9 485.2
C2 181.5 916.6 -580.5
C3 774.2 15.0 -66.8
C4 -112.2 487.5 317.8
C5 527.6 -708.2 -98.0
C6 -974.5 120.0 -304.6
N7 71.3 76.0 251.6
C8 -211.5 -53.9 102.0
C9 -124.9 -144.5 -560.5
C10 -334.0 -110.4 -175.1
H11 -631.3 -353.4 -260.8
H12 -11.3 -329.7 240.5
H13 -332.2 20.9 83.4
H14 -250.2 158.2 -69.0
H15 518.1 159.0 154.4
H16 215.7 11.0 -58.8
H17 234.2 5.5 288.4
H18 10.6 -64.4 47.8
H19 -0.8 -39.3 202.8

Fc1ccc([C@@H]2C[C@@H]2/C=C\S)cc1:

Energy above the relaxed shape: 296.2 kJ/mol

Positions:
F1 2.079 1.068 4.179
C2 1.488 0.536 2.917
C3 0.177 0.311 2.815
C4 -0.278 -0.312 1.701
C5 0.557 -0.712 0.559
C6 -0.006 -1.405 -0.508
C7 0.668 -1.080 -1.898
C8 -0.808 -0.598 -1.713
C9 -1.044 0.816 -1.444
C10 -2.167 1.503 -1.835
S11 -3.299 0.833 -2.716
C12 1.826 -0.461 0.853
C13 2.368 0.198 1.878
H14 -0.536 0.484 3.530
H15 -1.341 -0.434 1.565
H16 -0.282 -2.437 -0.422
H17 1.555 -0.337 -1.991
H18 0.691 -1.989 -2.542
H19 -1.612 -1.113 -2.047
H20 -0.244 1.370 -0.938
H21 -2.139 2.498 -1.587
H22 -4.338 1.585 -2.329
H23 2.718 -0.676 -0.010
H24 3.534 0.422 2.007

Forces:
F1 -157.6 -104.6 -303.1
C2 425.9 118.2 227.9
C3 -55.2 -54.0 -33.2
C4 -29.0 -88.1 -340.6
C5 -309.2 144.0 558.6
C6 5.1 45.0 -540.1
C7 -107.1 -71.3 -7.4
C8 416.4 87.3 303.5
C9 -46.3 80.8 -20.3
C10 538.1 -45.2 306.8
S11 -421.8 -205.9 -305.8
C12 586.1 -88.9 -573.8
C13 256.7 191.6 402.7
H14 -110.5 74.7 186.3
H15 -18.9 -16.4 18.1
H16 -22.3 -20.4 22.5
H17 -190.5 -129.7 26.4
H18 45.2 97.9 36.1
H19 -185.0 -171.7 -139.0
H20 -38.2 -15.8 -20.8
H21 -37.3 219.9 37.9
H22 -1.4 -3.4 -7.1
H23 -258.2 16.9 204.5
H24 -285.0 -61.3 -40.0

CO[C@@](O)(CSC)S(C)(=O)=O:

Energy above the relaxed shape: 39.7 kJ/mol

Positions:
C1 1.034 1.481 -1.853
O2 1.251 0.465 -0.912
C3 0.645 0.653 0.360
O4 1.119 1.762 1.054
C5 -0.849 0.824 0.286
S6 -1.588 -0.435 -0.840
C7 -3.203 -0.558 -0.086
S8 1.155 -0.833 1.304
C9 1.392 -2.124 0.181
O10 2.452 -0.402 1.884
O11 0.129 -1.156 2.210
H12 1.350 2.498 -1.386
H13 0.036 1.562 -2.183
H14 1.723 1.373 -2.674
H15 1.992 1.503 1.357
H16 -1.254 0.617 1.276
H17 -1.073 1.828 -0.074
H18 -3.813 -1.246 -0.636
H19 -3.141 -0.899 0.910
H20 -3.713 0.386 -0.077
H21 2.175 -1.850 -0.514
H22 0.478 -2.363 -0.298
H23 1.741 -3.011 0.776

Forces:
C1 179.7 277.4 135.7
O2 0.0 -61.5 62.6
C3 3.3 76.5 -98.2
O4 -30.7 -51.4 -50.4
C5 -53.2 -91.3 -31.0
S6 36.2 28.8 3.6
C7 -6.5 44.6 -35.4
S8 295.3 171.3 106.6
C9 142.9 -124.6 45.7
O10 -161.8 -86.8 -121.0
O11 -144.9 -59.0 92.9
H12 -68.1 -143.2 -63.5
H13 -118.0 -16.9 -40.6
H14 2.3 -53.7 -22.9
H15 54.6 -0.7 34.5
H16 -4.6 34.5 -3.5
H17 -4.6 -2.2 21.2
H18 -11.6 -41.4 -45.8
H19 23.7 -46.8 112.2
H20 -15.7 52.8 -12.5
H21 -4.0 7.8 -13.9
H22 -80.2 -4.0 -44.6
H23 -33.7 90.1 -31.4